## Calculated bond dissociation enthalpies (isolated molecules, 298.15 K, ±2 kJ/mol)

### COc1ccc(CC=O)cc1

bond	radicals formed	bond dissociation enthalpy (kJ/mol)
C-H	COc1[c]cc(CC=O)cc1 + hydrogen atom, [H]	471
C-H	COc1c[c]c(CC=O)cc1 + hydrogen atom, [H]	471
C-O	methoxy radical, C[O] + O=CCc1cc[c]cc1	427
C-H	[CH2]Oc1ccc(CC=O)cc1 + hydrogen atom, [H]	409
C-C	COc1cc[c]cc1 + [CH2]C=O	403
C-H	COc1ccc(C[C]=O)cc1 + hydrogen atom, [H]	374
C-H	COc1ccc([CH]C=O)cc1 + hydrogen atom, [H]	339
C-C	[CH2]c1ccc(OC)cc1 + formyl radical, [CH]=O	296
C-O	methyl radical, [CH3] + [O]c1ccc(CC=O)cc1	272

### CP(C)C(=O)CC=O

bond	radicals formed	bond dissociation enthalpy (kJ/mol)
C-H	[CH2]P(C)C(=O)CC=O + hydrogen atom, [H]	404
C-H	CP(C)C(=O)C[C]=O + hydrogen atom, [H]	376
C-H	CP(C)C(=O)[CH]C=O + hydrogen atom, [H]	375
C-C	[CH2]C(=O)P(C)C + formyl radical, [CH]=O	317
C-P	methyl radical, [CH3] + C[P]C(=O)CC=O	307
C-C	CP(C)[C]=O + [CH2]C=O	285
C-P	C[P]C + O=[C]CC=O	271